Bond dissociation enthalpies (calculated, isolated molecules, 298.15 K, machine-learned potential, ±0.5 kcal/mol):

CS(=O)(=O)CCCCF

bond: radicals formed | bond dissociation enthalpy (kcal/mol)
C-S: [CH3] (methyl radical) + O=[S](=O)CCCCF | 71.6
C-S: C[S](=O)=O + [CH2]CCCF | 72.6
C-C: [CH2]S(C)(=O)=O + [CH2]CCF | 93.1
C-C: [CH2]CS(C)(=O)=O + [CH2]CF | 89.8
C-C: [CH2]CCS(C)(=O)=O + [CH2]F | 92.6
C-F: [CH2]CCCS(C)(=O)=O + [F] (fluorine atom) | 113.6
C-H: [CH2]S(=O)(=O)CCCCF + [H] (hydrogen atom) | 104.7
C-H: CS(=O)(=O)[CH]CCCF + [H] (hydrogen atom) | 99.9
C-H: CS(=O)(=O)C[CH]CCF + [H] (hydrogen atom) | 97.7
C-H: CS(=O)(=O)CC[CH]CF + [H] (hydrogen atom) | 99.9
C-H: CS(=O)(=O)CCC[CH]F + [H] (hydrogen atom) | 99.7

NS(=O)(=O)C1CNCS1

N-S: [NH2] (amino radical) + O=[S](=O)C1CNCS1 | 74.8
C-S: N[S](=O)=O + [CH]1CNCS1 | 66.1
N-H: [NH]S(=O)(=O)C1CNCS1 + [H] (hydrogen atom) | 104.9
C-H: NS(=O)(=O)[C]1CNCS1 + [H] (hydrogen atom) | 90.8
C-H: NS(=O)(=O)C1[CH]NCS1 + [H] (hydrogen atom) | 92.1
N-H: NS(=O)(=O)C1C[N]CS1 + [H] (hydrogen atom) | 93.8
C-H: NS(=O)(=O)C1CN[CH]S1 + [H] (hydrogen atom) | 90.4

C=CCCCCCC#N

C-C: [CH]=C (vinyl radical) + [CH2]CCCCC#N | 100.4
C-C: [CH2]C=C (allyl radical) + [CH2]CCCC#N | 74.5
C-C: [CH2]CC=C + [CH2]CCC#N | 89.7
C-C: [CH2]CCC=C + [CH2]CC#N | 90.9
C-C: [CH2]CCCC=C + [CH2]C#N | 83.6
C-C: [CH2]CCCCC=C + [C]#N | 121.6
C-H: [CH]=CCCCCCC#N + [H] (hydrogen atom) | 111.3
C-H: C=[C]CCCCCC#N + [H] (hydrogen atom) | 107.7
C-H: C=C[CH]CCCCC#N + [H] (hydrogen atom) | 85.2
C-H: C=CC[CH]CCCC#N + [H] (hydrogen atom) | 99.4
C-H: C=CCC[CH]CCC#N + [H] (hydrogen atom) | 99.3
C-H: C=CCCC[CH]CC#N + [H] (hydrogen atom) | 100.2
C-H: C=CCCCC[CH]C#N + [H] (hydrogen atom) | 93.3

CC(=O)ON=CN

C-C: [CH3] (methyl radical) + NC=NO[C]=O | 92.5
C-O: C[C]=O (acetyl radical) + NC=N[O] | 80.5
N-O: CC([O])=O + [N]=CN | 56.2
C-N: [CH]=NOC(C)=O + [NH2] (amino radical) | 105.1
C-H: [CH2]C(=O)ON=CN + [H] (hydrogen atom) | 98.7
C-H: CC(=O)ON=[C]N + [H] (hydrogen atom) | 109.2
N-H: CC(=O)ON=C[NH] + [H] (hydrogen atom) | 96.1

CCCSCS

C-C: [CH3] (methyl radical) + [CH2]CSCS | 89.7
C-C: [CH2]C (ethyl radical) + [CH2]SCS | 82.5
C-S: [CH2]CC + [S]CS | 74.5
C-S: CCC[S] + [CH2]S | 67.4
C-S: [CH2]SCCC + [SH] (sulfanyl radical) | 67.1
C-H: [CH2]CCSCS + [H] (hydrogen atom) | 101.6
C-H: C[CH]CSCS + [H] (hydrogen atom) | 97.1
C-H: CC[CH]SCS + [H] (hydrogen atom) | 94.0
C-H: CCCS[CH]S + [H] (hydrogen atom) | 89.9
S-H: CCCSC[S] + [H] (hydrogen atom) | 86.4

CC(=O)SCC(C)C

C-C: [CH3] (methyl radical) + CC(C)CS[C]=O | 83.3
C-S: C[C]=O (acetyl radical) + CC(C)C[S] | 75.8
C-S: CC(=O)[S] + [CH2]C(C)C | 78.5
C-C: [CH2]SC(C)=O + C[CH]C (isopropyl radical) | 83.1
C-C: C[CH]CSC(C)=O + [CH3] (methyl radical) | 87.7
C-H: [CH2]C(=O)SCC(C)C + [H] (hydrogen atom) | 97.0
C-H: CC(=O)S[CH]C(C)C + [H] (hydrogen atom) | 95.5
C-H: C[C](C)CSC(C)=O + [H] (hydrogen atom) | 95.5
C-H: [CH2]C(C)CSC(C)=O + [H] (hydrogen atom) | 101.9

CC=CCN

C-C: [CH3] (methyl radical) + [CH]=CCN | 101.6
C-C: [CH]=CC + [CH2]N | 93.5
C-N: [CH2]C=CC + [NH2] (amino radical) | 70.7
C-H: [CH2]C=CCN + [H] (hydrogen atom) | 87.3
C-H: C[C]=CCN + [H] (hydrogen atom) | 108.2
C-H: CC=[C]CN + [H] (hydrogen atom) | 108.5
C-H: CC=C[CH]N + [H] (hydrogen atom) | 78.0
N-H: CC=CC[NH] + [H] (hydrogen atom) | 100.3

CSN1CCN(O)CC1

C-S: [CH3] (methyl radical) + ON1CCN([S])CC1 | 58.5
N-S: C[S] + ON1CC[N]CC1 | 61.8
N-O: CSN1CC[N]CC1 + [OH] (hydroxyl radical) | 63.5
C-H: [CH2]SN1CCN(O)CC1 + [H] (hydrogen atom) | 94.9
C-H: CSN1[CH]CN(O)CC1 + [H] (hydrogen atom) | 93.7
C-H: CSN1C[CH]N(O)CC1 + [H] (hydrogen atom) | 96.7
O-H: CSN1CCN([O])CC1 + [H] (hydrogen atom) | 75.2